Molecules relaxed and distorted, computed positions (Å). Atoms in the order of the SMILES, hydrogens last

O=C=C/C=C\c1cccs1

4.889 eV higher:
16
positions
O -0.493 -2.137 -4.397
C -0.317 -1.775 -3.284
C -0.183 -1.305 -2.188
C 0.413 0.241 -2.118
C 0.421 0.899 -0.764
C 0.013 0.521 0.543
C 0.318 1.455 1.811
C -0.072 0.863 3.002
C -0.583 -0.557 2.644
S -0.424 -1.074 0.943
H -0.519 -1.534 -1.314
H 0.950 0.693 -2.962
H 0.931 1.686 -0.683
H 0.986 2.495 1.573
H -0.138 1.256 3.967
H -0.989 -1.155 3.541

Relaxed:
16
positions
O -0.307 -2.243 -4.361
C -0.271 -1.733 -3.322
C -0.230 -1.155 -2.132
C 0.398 0.141 -1.948
C 0.547 0.827 -0.799
C 0.156 0.491 0.555
C 0.315 1.323 1.641
C -0.138 0.759 2.860
C -0.636 -0.502 2.696
S -0.553 -1.002 1.062
H -0.704 -1.711 -1.338
H 0.785 0.606 -2.846
H 1.033 1.792 -0.876
H 0.746 2.308 1.551
H -0.096 1.261 3.813
H -1.045 -1.163 3.441

NC[C@H]1C[C@H]1/C=C\[C@H]1CO1

0.594 eV higher:
23
positions
N 2.330 -0.310 0.096
C 1.586 -1.210 0.974
C 0.452 -1.839 0.218
C -0.748 -2.363 0.942
C -0.877 -1.111 0.117
C -1.063 0.194 0.802
C -0.945 1.389 0.213
C -0.564 1.585 -1.195
C -0.947 2.798 -1.920
O 0.381 2.650 -1.425
H 3.320 0.108 0.659
H 1.766 0.500 -0.130
H 1.188 -0.720 1.872
H 2.270 -1.990 1.312
H 0.756 -2.368 -0.675
H -0.771 -2.234 2.016
H -1.217 -3.266 0.582
H -1.388 -1.219 -0.830
H -1.317 0.169 1.856
H -1.102 2.295 0.788
H -0.355 0.694 -1.775
H -1.543 3.544 -1.408
H -1.043 2.767 -2.997

Relaxed:
23
positions
N 2.330 -0.310 0.096
C 1.586 -1.210 0.974
C 0.452 -1.839 0.218
C -0.748 -2.363 0.942
C -0.877 -1.111 0.117
C -1.063 0.194 0.802
C -0.945 1.389 0.213
C -0.564 1.585 -1.195
C -0.947 2.798 -1.920
O 0.381 2.650 -1.425
H 3.155 0.038 0.565
H 1.766 0.500 -0.130
H 1.188 -0.720 1.872
H 2.270 -1.990 1.312
H 0.756 -2.368 -0.675
H -0.771 -2.234 2.016
H -1.217 -3.266 0.582
H -1.388 -1.219 -0.830
H -1.317 0.169 1.856
H -1.102 2.295 0.788
H -0.355 0.694 -1.775
H -1.543 3.544 -1.408
H -1.043 2.767 -2.997

N#Cc1ccc(/C=C\C=C/N)cc1

8.475 eV higher:
23
positions
N -5.565 1.205 -1.237
C -4.574 0.812 -1.140
C -3.263 0.322 -0.885
C -2.183 0.972 -1.070
C -0.772 0.395 -0.803
C -0.554 -0.638 -0.382
C 0.647 -1.566 0.002
C 1.749 -0.804 0.595
C 1.901 0.695 0.891
C 3.065 1.393 1.198
N 4.300 0.836 0.925
C -1.849 -1.541 -0.361
C -2.994 -1.084 -0.392
H -2.043 2.201 -1.605
H 0.026 1.105 -1.033
H 0.822 -2.505 -0.313
H 2.668 -1.284 0.496
H 1.054 1.239 0.923
H 3.099 2.205 1.537
H 5.013 1.111 1.582
H 4.371 -0.335 0.998
H -1.675 -2.467 0.266
H -3.931 -1.592 -0.134

Relaxed:
23
positions
N -5.521 1.186 -1.315
C -4.464 0.758 -1.112
C -3.157 0.228 -0.858
C -2.026 1.002 -1.121
C -0.762 0.490 -0.870
C -0.599 -0.800 -0.350
C 0.718 -1.382 -0.077
C 1.811 -0.744 0.394
C 1.909 0.629 0.834
C 3.065 1.236 1.172
N 4.342 0.726 1.032
C -1.745 -1.573 -0.121
C -3.011 -1.069 -0.361
H -2.143 1.996 -1.529
H 0.109 1.082 -1.108
H 0.797 -2.449 -0.248
H 2.697 -1.360 0.508
H 1.005 1.207 0.944
H 3.040 2.252 1.540
H 5.030 1.095 1.663
H 4.425 -0.265 0.893
H -1.634 -2.579 0.262
H -3.888 -1.670 -0.171